Computed effects of one substituent (isolated molecules, 298.15 K, machine-learned potential, ±0.02 eV)

Bond dissociation enthalpy:

substituent,molecule,product,bond dissociation enthalpy (eV)
methoxy,COc1ccc(NC(C)=O)s1,COc1c[c]c(NC(C)=O)s1 + [H],5.016
amino,CC(=O)Nc1ccc(N)s1,CC(=O)Nc1[c]cc(N)s1 + [H],5.017
tert-butyl,CC(=O)Nc1ccc(C(C)(C)C)s1,CC(=O)Nc1[c]cc(C(C)(C)C)s1 + [H],5.021
aminomethyl,CC(=O)Nc1ccc(CN)s1,CC(=O)Nc1[c]cc(CN)s1 + [H],5.023
ethyl,CCc1ccc(NC(C)=O)s1,CCc1c[c]c(NC(C)=O)s1 + [H],5.025
chloro,CC(=O)Nc1ccc(Cl)s1,CC(=O)Nc1[c]cc(Cl)s1 + [H],5.030
acetyl,CC(=O)Nc1ccc(C(C)=O)s1,CC(=O)Nc1[c]cc(C(C)=O)s1 + [H],5.031
phenyl,CC(=O)Nc1ccc(-c2ccccc2)s1,CC(=O)Nc1[c]cc(-c2ccccc2)s1 + [H],5.031
fluoro,CC(=O)Nc1ccc(F)s1,CC(=O)Nc1[c]cc(F)s1 + [H],5.032
H,CC(=O)Nc1cccs1 (2-acetamidothiophene),CC(=O)Nc1[c]ccs1 + [H],5.032
vinyl,C=Cc1ccc(NC(C)=O)s1,C=Cc1c[c]c(NC(C)=O)s1 + [H],5.036
cyano,CC(=O)Nc1ccc(C#N)s1,CC(=O)Nc1[c]cc(C#N)s1 + [H],5.067

Hydrolysis of the C(=O)-O bond with O:

substituent,molecule,product,reaction enthalpy (eV)
cyano,N#CCC(=O)OC(=O)CC#N,N#CCC(=O)O + N#CCC(=O)O,-0.468
formyl,N#CCC(=O)OC(=O)CC=O,N#CCC(=O)O + O=CCC(=O)O,-0.419
propargyl,C#CCCC(=O)OC(=O)CC#N,C#CCCC(=O)O + N#CCC(=O)O,-0.419
H,CC(=O)OC(=O)CC#N,CC(=O)O + N#CCC(=O)O,-0.408
dimethylphosphino,CP(C)CC(=O)OC(=O)CC#N,CP(C)CC(=O)O + N#CCC(=O)O,-0.397
2-thienyl,N#CCC(=O)OC(=O)Cc1cccs1,N#CCC(=O)O + O=C(O)Cc1cccs1,-0.356

Proton affinity:

substituent,molecule,product,proton affinity (eV)
mercapto,CCC(=O)OCS,CCC(=O)[OH+]CS,7.758
H,CCC(=O)OC,CCC(=O)[OH+]C,7.768
ethynyl,C#CCOC(=O)CC,C#CC[OH+]C(=O)CC,7.818
methyl,CCOC(=O)CC,CC[OH+]C(=O)CC,7.912
methylthio,CCC(=O)OCSC,CCC(=O)[OH+]CSC,7.955
vinyl,C=CCOC(=O)CC,C=CC[OH+]C(=O)CC,7.967
isopropyl,CCC(=O)OCC(C)C,CCC(=O)[OH+]CC(C)C,8.019
tert-butyl,CCC(=O)OCC(C)(C)C,CCC(=O)[OH+]CC(C)(C)C,8.061
hydroxymethyl,CCC(=O)OCCO,CCC(=O)[OH+]CCO,8.061
cyclopropyl,CCC(=O)OCC1CC1,CCC(=O)[OH+]CC1CC1,8.069
phenyl,CCC(=O)OCc1ccccc1,CCC(=O)[OH+]Cc1ccccc1,8.098
acetyl,CCC(=O)OCC(C)=O,CCC(=O)[OH+]CC(C)=O,8.218